Bond dissociation enthalpies, calculated (isolated molecules, 298.15 K, from a machine-learned potential, ±2 kJ/mol)

COC(=O)N1CCC(SC)CC1:

bond: radicals formed, bond dissociation enthalpy (kJ/mol)
C-S: COC(=O)N1CC[CH]CC1 + C[S], 302.6
C-S: COC(=O)N1CCC([S])CC1 + methyl radical ([CH3]), 309.1
C-O: methyl radical ([CH3]) + CSC1CCN(C([O])=O)CC1, 356.0
C-H: COC(=O)N1CC[C](SC)CC1 + hydrogen atom ([H]), 386.3
C-H: COC(=O)N1[CH]CC(SC)CC1 + hydrogen atom ([H]), 390.2
C-H: [CH2]SC1CCN(C(=O)OC)CC1 + hydrogen atom ([H]), 391.2
C-N: CO[C]=O + CSC1CC[N]CC1, 408.2
C-O: methoxy radical (C[O]) + CSC1CCN([C]=O)CC1, 409.1
C-H: [CH2]OC(=O)N1CCC(SC)CC1 + hydrogen atom ([H]), 414.7
C-H: COC(=O)N1C[CH]C(SC)CC1 + hydrogen atom ([H]), 416.3

COC(=O)N1CCC([N+](=O)[O-])CC1:

C-N: COC(=O)N1CC[CH]CC1 + O=[N+][O-], 257.8
C-O: methyl radical ([CH3]) + [O]C(=O)N1CCC([N+](=O)[O-])CC1, 359.1
C-H: COC(=O)N1CC[C]([N+](=O)[O-])CC1 + hydrogen atom ([H]), 392.9
C-H: COC(=O)N1[CH]CC([N+](=O)[O-])CC1 + hydrogen atom ([H]), 395.3
C-N: CO[C]=O + O=[N+]([O-])C1CC[N]CC1, 408.5
C-O: methoxy radical (C[O]) + O=[C]N1CCC([N+](=O)[O-])CC1, 412.1
C-H: [CH2]OC(=O)N1CCC([N+](=O)[O-])CC1 + hydrogen atom ([H]), 415.9
C-H: COC(=O)N1C[CH]C([N+](=O)[O-])CC1 + hydrogen atom ([H]), 423.4

COC(=O)N1CCC(c2ccccc2)CC1:

C-O: methyl radical ([CH3]) + [O]C(=O)N1CCC(c2ccccc2)CC1, 354.9
C-H: COC(=O)N1CC[C](c2ccccc2)CC1 + hydrogen atom ([H]), 370.6
C-H: COC(=O)N1[CH]CC(c2ccccc2)CC1 + hydrogen atom ([H]), 391.0
C-O: methoxy radical (C[O]) + O=[C]N1CCC(c2ccccc2)CC1, 408.3
C-N: CO[C]=O + c1ccc(C2CC[N]CC2)cc1, 408.4
C-H: [CH2]OC(=O)N1CCC(c2ccccc2)CC1 + hydrogen atom ([H]), 414.4
C-H: COC(=O)N1C[CH]C(c2ccccc2)CC1 + hydrogen atom ([H]), 419.9
C-C: COC(=O)N1CC[CH]CC1 + phenyl radical ([c]1ccccc1), 426.5
C-H: COC(=O)N1CCC(c2[c]cccc2)CC1 + hydrogen atom ([H]), 468.8
C-H: COC(=O)N1CCC(c2c[c]ccc2)CC1 + hydrogen atom ([H]), 470.7
C-H: COC(=O)N1CCC(c2cc[c]cc2)CC1 + hydrogen atom ([H]), 472.5

COC(=O)N1CCCCC1:

C-O: methyl radical ([CH3]) + [O]C(=O)N1CCCCC1, 354.2
C-H: COC(=O)N1[CH]CCCC1 + hydrogen atom ([H]), 390.5
C-N: CO[C]=O + C1CC[N]CC1, 407.6
C-O: methoxy radical (C[O]) + O=[C]N1CCCCC1, 407.6
C-H: COC(=O)N1CC[CH]CC1 + hydrogen atom ([H]), 414.3
C-H: [CH2]OC(=O)N1CCCCC1 + hydrogen atom ([H]), 414.4
C-H: COC(=O)N1C[CH]CCC1 + hydrogen atom ([H]), 419.9